Calculated effects of one substituent (isolated molecules, 298.15 K, from a machine-learned potential, ±2 kJ/mol)

Bond dissociation enthalpy

| substituent | molecule | product | bond dissociation enthalpy (kJ/mol) |
| --- | --- | --- | --- |
| bromo | CCCC(N)CBr | CCC[C](N)CBr + [H] | 352 |
| benzyl | CCCC(N)CCc1ccccc1 | CCC[C](N)CCc1ccccc1 + [H] | 382 |
| nitro | CCCC(N)C[N+](=O)[O-] | CCC[C](N)C[N+](=O)[O-] + [H] | 370 |
| isopropyl | CCCC(N)CC(C)C | CCC[C](N)CC(C)C + [H] | 381 |
| H | CCCC(C)N | CCC[C](C)N + [H] | 382 |
| methyl | CCCC(N)CC | CCC[C](N)CC + [H] | 382 |
| trifluoromethyl | CCCC(N)CC(F)(F)F | CCC[C](N)CC(F)(F)F + [H] | 379 |
| carbamoyl | CCCC(N)CC(N)=O | CCC[C](N)CC(N)=O + [H] | 383 |
| methylthio | CCCC(N)CSC | CCC[C](N)CSC + [H] | 377 |
| amino | CCCC(N)CN | CCC[C](N)CN + [H] | 379 |
| ethynyl | C#CCC(N)CCC | C#CC[C](N)CCC + [H] | 385 |
| cyclopropyl | CCCC(N)CC1CC1 | CCC[C](N)CC1CC1 + [H] | 381 |

| substituent | molecule | product | bond dissociation enthalpy (kJ/mol) |
| --- | --- | --- | --- |
| ethyl | CCC1CCN(C(=O)O)CC1 | CCC1[CH]CN(C(=O)O)CC1 + [H] | 421 |
| methylsulfonyl | CS(=O)(=O)C1CCN(C(=O)O)CC1 | CS(=O)(=O)C1[CH]CN(C(=O)O)CC1 + [H] | 415 |
| methoxy | COC1CCN(C(=O)O)CC1 | COC1[CH]CN(C(=O)O)CC1 + [H] | 424 |
| cyclopropyl | O=C(O)N1CCC(C2CC2)CC1 | O=C(O)N1C[CH]C(C2CC2)CC1 + [H] | 422 |
| fluoro | O=C(O)N1CCC(F)CC1 | O=C(O)N1C[CH]C(F)CC1 + [H] | 426 |
| tert-butyl | CC(C)(C)C1CCN(C(=O)O)CC1 | CC(C)(C)C1[CH]CN(C(=O)O)CC1 + [H] | 418 |
| isopropyl | CC(C)C1CCN(C(=O)O)CC1 | CC(C)C1[CH]CN(C(=O)O)CC1 + [H] | 420 |
| acetamido | CC(=O)NC1CCN(C(=O)O)CC1 | CC(=O)NC1[CH]CN(C(=O)O)CC1 + [H] | 423 |
| hydroxymethyl | O=C(O)N1CCC(CO)CC1 | O=C(O)N1C[CH]C(CO)CC1 + [H] | 421 |
| trifluoromethyl | O=C(O)N1CCC(C(F)(F)F)CC1 | O=C(O)N1C[CH]C(C(F)(F)F)CC1 + [H] | 425 |
| carbamoyl | NC(=O)C1CCN(C(=O)O)CC1 | NC(=O)C1[CH]CN(C(=O)O)CC1 + [H] | 419 |
| methyl | CC1CCN(C(=O)O)CC1 | CC1[CH]CN(C(=O)O)CC1 + [H] | 422 |

Proton affinity

| substituent | molecule | product | proton affinity (kJ/mol) |
| --- | --- | --- | --- |
| cyano | N#CC(N)C(=O)OCBr | N#CC(N)C(=[OH+])OCBr | 797 |
| methylsulfonyl | CS(=O)(=O)C(N)C(=O)OCBr | CS(=O)(=O)C(N)C(=[OH+])OCBr | 819 |
| hydroxy | NC(O)C(=O)OCBr | NC(O)C(=[OH+])OCBr | 826 |
| acetyl | CC(=O)C(N)C(=O)OCBr | CC(=O)C(N)C(=[OH+])OCBr | 848 |
| chloro | NC(Cl)C(=O)OCBr | NC(Cl)C(=[OH+])OCBr | 804 |
| H | NCC(=O)OCBr | NCC(=[OH+])OCBr | 847 |
| nitro | NC(C(=O)OCBr)[N+](=O)[O-] | NC(C(=[OH+])OCBr)[N+](=O)[O-] | 784 |
| carboxy | NC(C(=O)O)C(=O)OCBr | NC(C(=O)O)C(=[OH+])OCBr | 826 |
| trifluoromethyl | NC(C(=O)OCBr)C(F)(F)F | NC(C(=[OH+])OCBr)C(F)(F)F | 812 |
| bromo | NC(Br)C(=O)OCBr | NC(Br)C(=[OH+])OCBr | 805 |
| acetoxy | CC(=O)OC(N)C(=O)OCBr | CC(=O)OC(N)C(=[OH+])OCBr | 850 |
| mercapto | NC(S)C(=O)OCBr | NC(S)C(=[OH+])OCBr | 836 |